# Enthalpies of isomers of C5H5FO3S, calculated (isolated molecules, 298.15 K, from a machine-learned potential, ±1.9 kJ/mol)

isomer,ΔH relative to the lowest isomer listed (kJ/mol)
CS(=O)(=O)c1cocc1F,13
CS(=O)(=O)c1ccc(F)o1,0